Tautomers, computed (gas phase, 298.15 K, from a machine-learned potential, ±0.02 eV)

| tautomer A | tautomer B | ΔH (A to B) (eV) | ΔG (A to B) (eV) | B at equilibrium (%) |
| --- | --- | --- | --- | --- |
| COC(O)=C1CCN(c2ccccc2)CC1 | COC(=O)C1CCN(c2ccccc2)CC1 | -1.244 | -1.229 | >99 |
| COC(O)=C1CCCC(C(C)C)N1 | COC(=O)C1CCCC(C(C)C)N1 | -1.037 | -1.024 | >99 |
| OC(O)=C1CSC(F)S1 | O=C(O)C1CSC(F)S1 | -0.922 | -0.913 | >99 |